Heats of reaction, computed (gas phase, 298.15 K, ±3 kJ/mol):

reaction: type, reaction enthalpy (kJ/mol), ΔG (kJ/mol), log10 K
- C=C(COC1CC=CCC1P(C)C)[N+](=O)[O-] -> C=C(COC=CP(C)C)[N+](=O)[O-] + C=CC=C (1,3-butadiene): reverse of the Diels-Alder reaction with 1,3-butadiene, 145.1, 80.9, -14.2
- C=C(C(Cl)OC=CP(C)C)[N+](=O)[O-] + Cl (hydrogen chloride) -> C=C(COC=CP(C)C)[N+](=O)[O-] + ClCl (chlorine): reverse of the chlorination of a saturated carbon, 115.9, 112.2, -19.7
- CP(C)C=COCC1([N+](=O)[O-])CC=CCC1 -> C=C(COC=CP(C)C)[N+](=O)[O-] + C=CC=C (1,3-butadiene): reverse of the Diels-Alder reaction with 1,3-butadiene, 182.2, 118.1, -20.7
- CC(COC=CP(C)C)[N+](=O)[O-] -> C=C(COC=CP(C)C)[N+](=O)[O-] + [H][H] (hydrogen): reverse of the hydrogenation of the C=C bond, 136.7, 101.1, -17.7
- O=C(NCCCl)OCBr + Cl (hydrogen chloride) -> CCNC(=O)OCBr + ClCl (chlorine): reverse of the chlorination of a saturated carbon, 127.0, 123.1, -21.6
- CCNC(=O)OCCl + Br (hydrogen bromide) -> CCNC(=O)OCBr + Cl (hydrogen chloride): reverse of the exchange of bromine for chlorine, -7.1, -5.5, 1.0
- CCN (ethylamine) + O=C(O)OCBr -> CCNC(=O)OCBr + O (water): reverse of the hydrolysis of the C(=O)-N bond, -37.3, -32.8, 5.8
- CCNC(=O)O + OCBr -> CCNC(=O)OCBr + O (water): reverse of the hydrolysis of the C(=O)-O bond, 2.9, 9.8, -1.7